Calculated isomers (gas phase, 298.15 K, ±0.009 eV)

**C9H8N2O3**

isomer,ΔH relative to the lowest isomer listed (eV)
O=C(O)[C@H]1NC(=O)[C@@H]1c1ccncc1,0.000
O=C(O)[C@@H]1NC(=O)[C@@H]1c1ccncc1,0.005

**C7H7ClO**

isomer,ΔH relative to the lowest isomer listed (eV)
C=C/C=C(\C=C)C(=O)Cl,0.000
C=C/C=C(/C=C)C(=O)Cl,0.058